# Reaction enthalpies from bond strengths (computed, gas phase, 298.15 K, bond dissociation enthalpies in kJ/mol, machine-learned potential, ±2 kJ/mol)

CC1CCCCCS1 + CCl → C + ClCC1CCCCCS1
Broken: H-C in CC1CCCCCS1 423.5, C-Cl in CCl 349.7
Formed: H-C in C 438.0, C-Cl in ClCC1CCCCCS1 350.9
ΔH = 773.2 - 788.9 = -15.7 kJ/mol

CC1CCCNC1 + CCl → C + CC1(Cl)CCCNC1
Broken: H-C in CC1CCCNC1 408.9, C-Cl in CCl 349.7
Formed: H-C in C 438.0, C-Cl in CC1(Cl)CCCNC1 365.8
ΔH = 758.6 - 803.8 = -45.2 kJ/mol